Calculated proton affinities (gas phase, 298.15 K, ±2 kJ/mol)

C#CN1CCOC(C2CC2)C1:

ion formed	atom	proton affinity (kJ/mol)
C#C[NH+]1CCOC(C2CC2)C1	N	877
C#CN1CC[OH+]C(C2CC2)C1	O	829

C#CN1CCOC(Cl)C1:

ion formed	atom	proton affinity (kJ/mol)
C#C[NH+]1CCOC(Cl)C1	N	860
C#CN1CC[OH+]C(Cl)C1	O	768

C#CN1CCOC(F)C1:

ion formed	atom	proton affinity (kJ/mol)
C#C[NH+]1CCOC(F)C1	N	855
C#CN1CC[OH+]C(F)C1	O	762

C#CN1CCOC(N(C)C)C1:

ion formed	atom	proton affinity (kJ/mol)
C#CN1CCOC([NH+](C)C)C1	N	952
C#C[NH+]1CCOC(N(C)C)C1	N	875

C#CN1CCOC(N)C1:

ion formed	atom	proton affinity (kJ/mol)
C#CN1CCOC([NH3+])C1	N	898
C#C[NH+]1CCOC(N)C1	N	880

C#CN1CCOC(NC(C)=O)C1:

ion formed	atom	proton affinity (kJ/mol)
C#C[NH+]1CCOC(NC(C)=O)C1	N	929
C#CN1CCOC(NC(C)=[OH+])C1	O	909

C#CN1CCOC(O)C1:

ion formed	atom	proton affinity (kJ/mol)
C#C[NH+]1CCOC(O)C1	N	881
C#CN1CC[OH+]C(O)C1	O	810
C#CN1CCOC([OH2+])C1	O	803

C#CN1CCOC(OC(C)=O)C1:

ion formed	atom	proton affinity (kJ/mol)
C#C[NH+]1CCOC(OC(C)=O)C1	N	884
C#CN1CCOC(OC(C)=[OH+])C1	O	845
C#CN1CC[OH+]C(OC(C)=O)C1	O	831
C#CN1CCOC([OH+]C(C)=O)C1	O	776